Acidities of COC(=O)CC(C)F, calculated (isolated molecules, 298.15 K, ±0.02 eV)

ion formed	atom	deprotonation enthalpy (eV)
COC(=O)[CH-]C(C)F	C	15.681